Geometry, computed (isolated molecules, Å, at the energy minimum)

COCC(N)=S, C3H7NOS:

13
C3H7NOS
C -0.05 -1.71 -1.15
H -0.25 -0.82 1.30
H -0.44 -1.78 -2.16
S 0.58 1.74 2.51
C 0.28 -0.18 0.59
H -0.71 1.65 -0.80
H -0.60 3.01 0.31
H -0.61 -2.39 -0.50
N -0.45 2.04 0.10
H 1.01 -2.00 -1.14
C 0.10 1.25 1.02
H 1.35 -0.43 0.65
O -0.20 -0.37 -0.72

Rotational constants (GHz): 7.477, 1.452, 1.234

FC(F)(F)c1c[nH]c(COc2ccnnn2)c1, C9H7F3N4O:

24
C9H7F3N4O
F 0.20 3.15 3.41
C 1.01 0.32 0.33
C 1.28 1.04 1.47
C -2.42 -3.17 -1.80
N 0.32 1.13 -0.53
C 0.13 2.35 0.03
H 2.15 -1.42 0.69
N -1.42 -1.39 -2.85
C 0.72 2.33 1.28
C -0.57 -2.13 -0.84
C 0.77 3.46 2.23
H -1.59 -3.81 0.09
H 1.83 0.69 2.33
H 1.78 -1.15 -1.03
F 0.13 4.53 1.75
H -0.40 3.14 -0.47
N -2.35 -2.31 -2.84
C 1.40 -1.07 -0.01
H -0.04 0.81 -1.41
N -0.53 -1.29 -1.86
O 0.32 -2.04 0.14
H -3.21 -3.89 -1.86
F 2.03 3.84 2.51
C -1.55 -3.13 -0.75

Rotational constants (GHz): 1.296, 0.194, 0.185

CC(C)(C)NC(=O)c1cc2cnc(C(=O)CO)c(Cl)c2cc1S, C16H17ClN2O3S:

40
C16H17ClN2O3S
H 4.04 -0.32 -4.12
O -3.04 1.96 5.48
N 1.51 -0.94 -2.02
C 2.87 -2.61 -3.19
H 3.02 0.84 -3.27
C 1.41 -1.01 -4.47
O -0.08 -2.53 -2.28
H -0.80 2.82 0.47
C -2.64 2.51 4.48
N -1.64 2.63 2.32
Cl -2.45 -0.66 4.44
H 1.00 -0.00 -4.49
C -1.37 -0.16 2.03
H -1.57 -2.23 2.57
O -3.29 4.56 5.53
H -0.05 0.92 -0.93
C -0.36 0.22 -0.16
C -1.22 -1.54 1.81
C 0.41 -1.61 -1.63
H -3.30 4.28 3.49
H -3.48 3.80 6.11
H 1.89 -0.28 -1.36
H 2.01 -1.16 -5.37
C 3.42 -0.17 -3.24
C -0.67 -2.03 0.65
C 2.29 -1.20 -3.24
H 3.51 -2.73 -2.32
H 3.47 -2.79 -4.09
C -2.06 1.79 3.31
C -0.94 0.74 1.02
C -0.20 -1.13 -0.35
C -2.72 4.02 4.38
S -0.50 -3.78 0.54
H 0.59 -1.73 -4.47
H -0.43 -3.82 -0.80
H 4.05 -0.28 -2.36
C -1.94 0.41 3.20
H 2.08 -3.35 -3.15
C -1.12 2.12 1.23
H -1.71 4.42 4.22

Rotational constants (GHz): 0.466, 0.097, 0.083